Computed effects of one substituent (gas phase, 298.15 K, from a machine-learned potential, ±0.6 kcal/mol):

Bond dissociation enthalpy

substituent: molecule, product, bond dissociation enthalpy (kcal/mol)
- acetyl: CC(=O)C(=C=O)Cc1ccncc1, CC(=O)C(=C=O)[CH]c1ccncc1 + [H], 83.6
- 4-aminophenyl: Nc1ccc(C(=C=O)Cc2ccncc2)cc1, Nc1ccc(C(=C=O)[CH]c2ccncc2)cc1 + [H], 82.4
- propargyl: C#CCC(=C=O)Cc1ccncc1, C#CCC(=C=O)[CH]c1ccncc1 + [H], 82.1
- hydroxy: O=C=C(O)Cc1ccncc1, O=C=C(O)[CH]c1ccncc1 + [H], 76.8
- 4-methylphenyl: Cc1ccc(C(=C=O)Cc2ccncc2)cc1, Cc1ccc(C(=C=O)[CH]c2ccncc2)cc1 + [H], 81.8

substituent: molecule, product, bond dissociation enthalpy (kcal/mol)
- cyclopropyl: O=C(CC1CC1)Nc1cccc([N+](=O)[O-])c1, O=C(CC1CC1)Nc1cc[c]c([N+](=O)[O-])c1 + [H], 116.2
- trifluoromethyl: O=C(CC(F)(F)F)Nc1cccc([N+](=O)[O-])c1, O=C(CC(F)(F)F)Nc1cc[c]c([N+](=O)[O-])c1 + [H], 116.4
- H: CC(=O)Nc1cccc([N+](=O)[O-])c1, CC(=O)Nc1cc[c]c([N+](=O)[O-])c1 + [H], 116.3
- ethynyl: C#CCC(=O)Nc1cccc([N+](=O)[O-])c1, C#CCC(=O)Nc1cc[c]c([N+](=O)[O-])c1 + [H], 116.3
- nitro: O=C(C[N+](=O)[O-])Nc1cccc([N+](=O)[O-])c1, O=C(C[N+](=O)[O-])Nc1cc[c]c([N+](=O)[O-])c1 + [H], 116.4

Proton affinity

substituent: molecule, product, proton affinity (kcal/mol)
- bromo: C=CCC(=O)Nc1cccc(Br)c1, C=CCC(=[OH+])Nc1cccc(Br)c1, 212.5
- tert-butyl: C=CCC(=O)Nc1cccc(C(C)(C)C)c1, C=CCC(=[OH+])Nc1cccc(C(C)(C)C)c1, 216.8
- methylsulfonyl: C=CCC(=O)Nc1cccc(S(C)(=O)=O)c1, C=CCC(=[OH+])Nc1cccc(S(C)(=O)=O)c1, 211.1
- carboxy: C=CCC(=O)Nc1cccc(C(=O)O)c1, C=CCC(=[OH+])Nc1cccc(C(=O)O)c1, 212.3
- hydroxymethyl: C=CCC(=O)Nc1cccc(CO)c1, C=CCC(=[OH+])Nc1cccc(CO)c1, 217.1